# Computed reaction enthalpies from bond strengths (gas phase, 298.15 K, bond dissociation enthalpies in kJ/mol, from a machine-learned potential, ±2 kJ/mol)

O=CCC(=O)C(=O)C[N+](=O)[O-] + bromine, BrBr → O=[N+]([O-])CBr + O=CCC(=O)C(=O)Br: ΔH -13 kJ/mol
  broken: C-C in O=CCC(=O)C(=O)C[N+](=O)[O-] 328, Br-Br in bromine, BrBr 192
  formed: C-Br in O=[N+]([O-])CBr 265, C-Br in O=CCC(=O)C(=O)Br 268

CS(=O)CSC(=O)Cc1ccccc1 + chloromethane, CCl → methane, C + CS(=O)CSC(=O)Cc1ccc(Cl)cc1: ΔH -27 kJ/mol
  broken: H-C in CS(=O)CSC(=O)Cc1ccccc1 473, C-Cl in chloromethane, CCl 350
  formed: H-C in methane, C 438, C-Cl in CS(=O)CSC(=O)Cc1ccc(Cl)cc1 412

CC(=O)Nc1cccnc1[N+](=O)[O-] + hydrogen chloride, Cl → CC(=O)Nc1ccc(Cl)nc1[N+](=O)[O-] + hydrogen, [H][H]: ΔH 63 kJ/mol
  broken: C-H in CC(=O)Nc1cccnc1[N+](=O)[O-] 457, Cl-H in hydrogen chloride, Cl 431
  formed: C-Cl in CC(=O)Nc1ccc(Cl)nc1[N+](=O)[O-] 390, H-H in hydrogen, [H][H] 435